Reaction thermochemistry, calculated (isolated molecules, 298.15 K, machine-learned potential, ±0.9 kcal/mol):

{"reaction": "NCCC(=O)Nc1cccc(C(F)(F)F)c1 + ClCl → NCCC(=O)Nc1cccc(C(F)(F)F)c1Cl + Cl", "type": "chlorination of the aromatic ring", "heat_of_reaction_kcal_per_mol": -24.5, "gibbs_energy_of_reaction_kcal_per_mol": -23.8}
{"reaction": "NCCC(=O)Nc1cccc(C(F)(F)F)c1 + ClCl → NCC(Cl)C(=O)Nc1cccc(C(F)(F)F)c1 + Cl", "type": "chlorination of a saturated carbon", "heat_of_reaction_kcal_per_mol": -26.3, "gibbs_energy_of_reaction_kcal_per_mol": -25.8}
{"reaction": "NCCC(=O)Nc1cccc(C(F)(F)F)c1 + ClCl → NC(Cl)CC(=O)Nc1cccc(C(F)(F)F)c1 + Cl", "type": "chlorination of a saturated carbon", "heat_of_reaction_kcal_per_mol": -32.8, "gibbs_energy_of_reaction_kcal_per_mol": -31.9}
{"reaction": "NCCC(=O)Nc1cccc(C(F)(F)F)c1 + C → CCC(=O)Nc1cccc(C(F)(F)F)c1 + CN", "type": "exchange of groups with methane", "heat_of_reaction_kcal_per_mol": 8.3, "gibbs_energy_of_reaction_kcal_per_mol": 5.2}
{"reaction": "NCCC(=O)Nc1cccc(C(F)(F)F)c1 + ClCl → NCCC(=O)Nc1cc(C(F)(F)F)ccc1Cl + Cl", "type": "chlorination of the aromatic ring", "heat_of_reaction_kcal_per_mol": -28.8, "gibbs_energy_of_reaction_kcal_per_mol": -28.1}
{"reaction": "NCCC(=O)Nc1cccc(C(F)(F)F)c1 + O[N+](=O)[O-] → NCCC(=O)Nc1cccc(C(F)(F)F)c1[N+](=O)[O-] + O", "type": "nitration of the aromatic ring with nitric acid", "heat_of_reaction_kcal_per_mol": -22.0, "gibbs_energy_of_reaction_kcal_per_mol": -20.1}
{"reaction": "NCCC(=O)Nc1cccc(C(F)(F)F)c1 + C → Cc1cccc(NC(=O)CCN)c1 + FC(F)F", "type": "exchange of groups with methane", "heat_of_reaction_kcal_per_mol": 5.9, "gibbs_energy_of_reaction_kcal_per_mol": 3.3}
{"reaction": "NCCC(=O)Nc1cccc(C(F)(F)F)c1 + O[N+](=O)[O-] → NCCC(=O)Nc1cc(C(F)(F)F)ccc1[N+](=O)[O-] + O", "type": "nitration of the aromatic ring with nitric acid", "heat_of_reaction_kcal_per_mol": -26.5, "gibbs_energy_of_reaction_kcal_per_mol": -24.8}